Bond strengths (calculated, gas phase, 298.15 K, some bonds left out, ±0.02 eV):

C#CCC(C=O)CC(=C)C

| bond | radicals formed | bond dissociation enthalpy (eV) |
| --- | --- | --- |
| C-C | [C]#C + [CH2]C(C=O)CC(=C)C | 5.430 |
| C-C | C#C[CH2] + C=C(C)C[CH]C=O | 2.971 |
| C-C | C#CC[CH]CC(=C)C + formyl radical ([CH]=O) | 3.598 |
| C-C | C#CC[CH]C=O + [CH2]C(=C)C | 2.938 |
| C-C | C#CCC([CH2])C=O + C=[C]C | 4.278 |
| C-C | C#CCC(C=O)C[C]=C + methyl radical ([CH3]) | 4.322 |
| C-H | [C]#CCC(C=O)CC(=C)C + hydrogen atom ([H]) | 5.793 |
| C-H | C#C[CH]C(C=O)CC(=C)C + hydrogen atom ([H]) | 3.881 |
| C-H | C#CC[C](C=O)CC(=C)C + hydrogen atom ([H]) | 3.787 |
| C-H | C#CCC([C]=O)CC(=C)C + hydrogen atom ([H]) | 3.879 |
| C-H | C#CCC([CH]C(=C)C)C=O + hydrogen atom ([H]) | 3.763 |
| C-H | [CH]=C(C)CC(C=O)CC#C + hydrogen atom ([H]) | 4.864 |
| C-H | C#CCC(C=O)CC([CH2])=C + hydrogen atom ([H]) | 3.820 |

CN(C)COC(=O)C(O)F

| bond | radicals formed | bond dissociation enthalpy (eV) |
| --- | --- | --- |
| C-N | methyl radical ([CH3]) + C[N]COC(=O)C(O)F | 3.603 |
| C-N | C[N]C + [CH2]OC(=O)C(O)F | 3.692 |
| C-O | CN(C)C[O] + O=[C]C(O)F | 4.444 |
| C-C | CN(C)CO[C]=O + O[CH]F | 3.858 |
| C-O | CN(C)COC(=O)[CH]F + hydroxyl radical ([OH]) | 4.260 |
| C-F | CN(C)COC(=O)[CH]O + fluorine atom ([F]) | 4.467 |
| C-H | [CH2]N(C)COC(=O)C(O)F + hydrogen atom ([H]) | 4.075 |
| C-H | CN(C)[CH]OC(=O)C(O)F + hydrogen atom ([H]) | 4.189 |
| C-H | CN(C)COC(=O)[C](O)F + hydrogen atom ([H]) | 3.979 |
| O-H | CN(C)COC(=O)C([O])F + hydrogen atom ([H]) | 4.697 |

CC(C)c1cc(S)cc(S)n1

| bond | radicals formed | bond dissociation enthalpy (eV) |
| --- | --- | --- |
| C-C | methyl radical ([CH3]) + C[CH]c1cc(S)cc(S)n1 | 3.355 |
| C-C | isopropyl radical (C[CH]C) + Sc1c[c]nc(S)c1 | 4.295 |
| C-S | CC(C)c1c[c]cc(S)n1 + sulfanyl radical ([SH]) | 3.817 |
| C-S | CC(C)c1cc(S)c[c]n1 + sulfanyl radical ([SH]) | 3.674 |
| C-H | [CH2]C(C)c1cc(S)cc(S)n1 + hydrogen atom ([H]) | 4.452 |
| C-H | C[C](C)c1cc(S)cc(S)n1 + hydrogen atom ([H]) | 3.758 |
| C-H | CC(C)c1[c]c(S)cc(S)n1 + hydrogen atom ([H]) | 4.941 |
| S-H | CC(C)c1cc([S])cc(S)n1 + hydrogen atom ([H]) | 3.656 |
| C-H | CC(C)c1cc(S)[c]c(S)n1 + hydrogen atom ([H]) | 4.944 |
| S-H | CC(C)c1cc(S)cc([S])n1 + hydrogen atom ([H]) | 3.739 |

C=CCC(=O)N(C)CBr

| bond | radicals formed | bond dissociation enthalpy (eV) |
| --- | --- | --- |
| C-C | vinyl radical ([CH]=C) + [CH2]C(=O)N(C)CBr | 4.211 |
| C-C | allyl radical ([CH2]C=C) + CN([C]=O)CBr | 3.143 |
| C-N | C=CC[C]=O + C[N]CBr | 4.014 |
| C-N | C=CCC(=O)[N]CBr + methyl radical ([CH3]) | 4.030 |
| C-N | C=CCC(=O)[N]C + [CH2]Br | 4.009 |
| C-Br | [CH2]N(C)C(=O)CC=C + bromine atom ([Br]) | 2.822 |
| C-H | [CH]=CCC(=O)N(C)CBr + hydrogen atom ([H]) | 4.827 |
| C-H | C=[C]CC(=O)N(C)CBr + hydrogen atom ([H]) | 4.689 |
| C-H | C=C[CH]C(=O)N(C)CBr + hydrogen atom ([H]) | 3.585 |
| C-H | [CH2]N(CBr)C(=O)CC=C + hydrogen atom ([H]) | 4.141 |
| C-H | C=CCC(=O)N(C)[CH]Br + hydrogen atom ([H]) | 4.203 |

C#CCOC(=O)OCc1ccccc1

| bond | radicals formed | bond dissociation enthalpy (eV) |
| --- | --- | --- |
| C-C | [C]#C + [CH2]OC(=O)OCc1ccccc1 | 5.255 |
| C-O | C#C[CH2] + [O]C(=O)OCc1ccccc1 | 3.234 |
| C-O | C#CC[O] + O=[C]OCc1ccccc1 | 4.411 |
| C-O | C#CCO[C]=O + [O]Cc1ccccc1 | 4.447 |
| C-O | C#CCOC([O])=O + benzyl radical ([CH2]c1ccccc1) | 3.362 |
| C-C | C#CCOC(=O)O[CH2] + phenyl radical ([c]1ccccc1) | 4.445 |
| C-H | [C]#CCOC(=O)OCc1ccccc1 + hydrogen atom ([H]) | 5.789 |
| C-H | C#C[CH]OC(=O)OCc1ccccc1 + hydrogen atom ([H]) | 3.802 |
| C-H | C#CCOC(=O)O[CH]c1ccccc1 + hydrogen atom ([H]) | 3.768 |
| C-H | C#CCOC(=O)OCc1[c]cccc1 + hydrogen atom ([H]) | 4.897 |
| C-H | C#CCOC(=O)OCc1c[c]ccc1 + hydrogen atom ([H]) | 4.891 |
| C-H | C#CCOC(=O)OCc1cc[c]cc1 + hydrogen atom ([H]) | 4.891 |

CSCCCC(=O)O

| bond | radicals formed | bond dissociation enthalpy (eV) |
| --- | --- | --- |
| C-S | methyl radical ([CH3]) + O=C(O)CCC[S] | 3.181 |
| C-S | C[S] + [CH2]CCC(=O)O | 3.192 |
| C-C | [CH2]SC + [CH2]CC(=O)O | 3.577 |
| C-C | [CH2]CSC + [CH2]C(=O)O | 3.725 |
| C-C | [CH2]CCSC + O=[C]O | 4.071 |
| C-O | CSCCC[C]=O + hydroxyl radical ([OH]) | 4.764 |
| C-H | [CH2]SCCCC(=O)O + hydrogen atom ([H]) | 4.050 |
| C-H | CS[CH]CCC(=O)O + hydrogen atom ([H]) | 4.035 |
| C-H | CSC[CH]CC(=O)O + hydrogen atom ([H]) | 4.268 |
| C-H | CSCC[CH]C(=O)O + hydrogen atom ([H]) | 4.076 |
| O-H | CSCCCC([O])=O + hydrogen atom ([H]) | 4.764 |

N#CCC=C(Oc1ccccc1)C1CC1

| bond | radicals formed | bond dissociation enthalpy (eV) |
| --- | --- | --- |
| C-C | [C]#N + [CH2]C=C(Oc1ccccc1)C1CC1 | 4.564 |
| C-C | [CH2]C#N + [CH]=C(Oc1ccccc1)C1CC1 | 4.192 |
| C-O | N#CCC=[C]C1CC1 + phenoxy radical ([O]c1ccccc1) | 3.393 |
| C-O | N#CCC=C([O])C1CC1 + phenyl radical ([c]1ccccc1) | 3.204 |
| C-C | N#CCC=[C]Oc1ccccc1 + [CH]1CC1 | 4.826 |
| C-H | N#C[CH]C=C(Oc1ccccc1)C1CC1 + hydrogen atom ([H]) | 3.481 |
| C-H | N#CC[C]=C(Oc1ccccc1)C1CC1 + hydrogen atom ([H]) | 4.933 |
| C-H | N#CCC=C(Oc1[c]cccc1)C1CC1 + hydrogen atom ([H]) | 4.922 |
| C-H | N#CCC=C(Oc1c[c]ccc1)C1CC1 + hydrogen atom ([H]) | 4.884 |
| C-H | N#CCC=C(Oc1cc[c]cc1)C1CC1 + hydrogen atom ([H]) | 4.935 |
| C-H | N#CCC=C(Oc1ccccc1)[C]1CC1 + hydrogen atom ([H]) | 4.248 |
| C-H | N#CCC=C(Oc1ccccc1)C1[CH]C1 + hydrogen atom ([H]) | 4.776 |